Enthalpies of isomers of C7H13F3N2OS, computed (isolated molecules, 298.15 K, machine-learned potential, ±1 kJ/mol)

| isomer | relative enthalpy (kJ/mol) |
| --- | --- |
| CS[C@@H](N)[C@@]1(N)C[C@@]1(C)OC(F)(F)F | 0 |
| CS[C@@H](N)[C@]1(N)C[C@]1(C)OC(F)(F)F | 0 |
| CS[C@@H](N)[C@]1(N)C[C@@]1(C)OC(F)(F)F | 7 |
| CS[C@@H](N)[C@@]1(N)C[C@]1(C)OC(F)(F)F | 7 |